Vibrations (computed, gas phase, harmonic):

**OCCC1=CCC1, C6H10O**

Vibrational wavenumbers, cm⁻¹: 55, 101, 176, 248, 346, 368, 417, 526, 645, 758, 869, 882, 894, 917, 942, 993, 1037, 1044, 1091, 1100, 1178, 1185, 1211, 1215, 1238, 1246, 1328, 1360, 1380, 1432, 1473, 1474, 1495, 1522, 1678, 3007, 3037, 3052, 3060, 3094, 3099, 3109, 3114, 3191, 3795
Zero-point energy: 4.053 eV
Entropy at 298.15 K (vibrations below 60 cm^-1 counted as 60): 356.1 J/(mol K)
Rotational constants (GHz): 5.360, 1.647, 1.548

**Cc1ccc(C=C=CCc2ccc(N)cc2)cc1, C17H17N**

Vibrational wavenumbers, cm⁻¹: 12, 20, 31, 41, 54, 71, 120, 137, 197, 242, 267, 269, 297, 345, 357, 373, 401, 411, 416, 417, 479, 513, 530, 565, 597, 646, 649, 652, 712, 729, 749, 766, 806, 829, 835, 840, 847, 853, 863, 895, 915, 950, 963, 972, 990, 1008, 1018, 1034, 1038, 1064, 1094, 1122, 1134, 1143, 1191, 1197, 1200, 1223, 1232, 1242, 1287, 1302, 1313, 1333, 1342, 1348, 1357, 1417, 1426, 1465, 1472, 1486, 1496, 1503, 1554, 1558, 1620, 1634, 1657, 1662, 1674, 2009, 3037, 3044, 3097, 3102, 3126, 3136, 3143, 3161, 3164, 3165, 3167, 3177, 3181, 3182, 3184, 3564, 3665
Zero-point energy: 7.921 eV
Entropy at 298.15 K (vibrations below 60 cm^-1 counted as 60): 554.5 J/(mol K)
Rotational constants (GHz): 0.682, 0.197, 0.156